Enthalpies of homolysis (calculated, gas phase, 298.15 K, some bonds left out, machine-learned potential, ±2 kJ/mol)

C#CCCC(COC(C)=O)NC(C)=O

bond  radicals formed                    enthalpy of homolysis (kJ/mol)
C-C   [C]#C + [CH2]CC(COC(C)=O)NC(C)=O   517.5
C-C   C#CC[CH2] + CC(=O)N[CH]COC(C)=O    339.7
C-C   C#CCC[CH]NC(C)=O + [CH2]OC(C)=O    346.4
C-O   C#CCCC([CH2])NC(C)=O + CC([O])=O   377.3
C-O   C#CCCC(C[O])NC(C)=O + C[C]=O       415.6
C-C   C#CCCC(CO[C]=O)NC(C)=O + [CH3]     392.9
C-N   C#CCC[CH]COC(C)=O + CC([NH])=O     402.8
C-N   C#CCCC([NH])COC(C)=O + C[C]=O      407.1
C-C   C#CCCC(COC(C)=O)N[C]=O + [CH3]     372.3
C-H   [C]#CCCC(COC(C)=O)NC(C)=O + [H]    557.8
C-H   C#C[CH]CC(COC(C)=O)NC(C)=O + [H]   365.2
C-H   C#CC[CH]C(COC(C)=O)NC(C)=O + [H]   415.6
C-H   C#CCC[C](COC(C)=O)NC(C)=O + [H]    386.2
C-H   C#CCCC([CH]OC(C)=O)NC(C)=O + [H]   419.1
C-H   C#CCCC(COC([CH2])=O)NC(C)=O + [H]  411.4
N-H   C#CCCC(COC(C)=O)[N]C(C)=O + [H]    449.5
C-H   C#CCCC(COC(C)=O)NC([CH2])=O + [H]  409.0

C#CCCC(Cl)CO

bond  radicals formed          enthalpy of homolysis (kJ/mol)
C-C   [C]#C + [CH2]CC(Cl)CO    525.8
C-C   C#C[CH2] + [CH2]C(Cl)CO  329.4
C-C   C#CC[CH2] + OC[CH]Cl     381.9
C-Cl  C#CCC[CH]CO + [Cl]       365.8
C-C   C#CCC[CH]Cl + [CH2]O     363.9
C-O   C#CCCC([CH2])Cl + [OH]   397.5
C-H   [C]#CCCC(Cl)CO + [H]     557.2
C-H   C#C[CH]CC(Cl)CO + [H]    376.4
C-H   C#CC[CH]C(Cl)CO + [H]    415.8
C-H   C#CCC[C](Cl)CO + [H]     411.9
C-H   C#CCCC(Cl)[CH]O + [H]    400.5
O-H   C#CCCC(Cl)C[O] + [H]     444.8

C=CC(CCCO)Cc1ccccc1

bond  radicals formed                 enthalpy of homolysis (kJ/mol)
C-C   [CH]=C + OCCC[CH]Cc1ccccc1      406.9
C-C   C=C[CH]Cc1ccccc1 + [CH2]CCO     313.7
C-C   [CH2]C(C=C)Cc1ccccc1 + [CH2]CO  376.2
C-C   [CH2]CC(C=C)Cc1ccccc1 + [CH2]O  361.3
C-O   [CH2]CCC(C=C)Cc1ccccc1 + [OH]   393.5
C-C   C=C[CH]CCCO + [CH2]c1ccccc1     259.5
C-C   [CH2]C(C=C)CCCO + [c]1ccccc1    433.2
C-H   [CH]=CC(CCCO)Cc1ccccc1 + [H]    465.6
C-H   C=[C]C(CCCO)Cc1ccccc1 + [H]     450.7
C-H   C=C[C](CCCO)Cc1ccccc1 + [H]     349.0
C-H   C=CC([CH]CCO)Cc1ccccc1 + [H]    416.7
C-H   C=CC(C[CH]CO)Cc1ccccc1 + [H]    411.4
C-H   C=CC(CC[CH]O)Cc1ccccc1 + [H]    393.5
O-H   C=CC(CCC[O])Cc1ccccc1 + [H]     437.0
C-H   C=CC([CH]c1ccccc1)CCCO + [H]    371.8
C-H   C=CC(CCCO)Cc1[c]cccc1 + [H]     470.3
C-H   C=CC(CCCO)Cc1c[c]ccc1 + [H]     470.2
C-H   C=CC(CCCO)Cc1cc[c]cc1 + [H]     471.9

C=CC(CCCl)CC(=O)O

bond  radicals formed               enthalpy of homolysis (kJ/mol)
C-C   [CH]=C + O=C(O)C[CH]CCCl      419.9
C-C   C=C[CH]CC(=O)O + [CH2]CCl     312.2
C-C   [CH2]C(C=C)CC(=O)O + [CH2]Cl  375.6
C-Cl  [CH2]CC(C=C)CC(=O)O + [Cl]    356.8
C-C   C=C[CH]CCCl + [CH2]C(=O)O     300.7
C-C   [CH2]C(C=C)CCCl + O=[C]O      388.8
C-O   C=CC(C[C]=O)CCCl + [OH]       457.7
C-H   [CH]=CC(CCCl)CC(=O)O + [H]    465.9
C-H   C=[C]C(CCCl)CC(=O)O + [H]     452.6
C-H   C=C[C](CCCl)CC(=O)O + [H]     356.1
C-H   C=CC([CH]CCl)CC(=O)O + [H]    414.6
C-H   C=CC(C[CH]Cl)CC(=O)O + [H]    411.0
C-H   C=CC([CH]C(=O)O)CCCl + [H]    396.2
O-H   C=CC(CCCl)CC([O])=O + [H]     460.8

C=CC(CCS)C[N+](=O)[O-]

bond  radicals formed                    enthalpy of homolysis (kJ/mol)
C-C   [CH]=C + O=[N+]([O-])C[CH]CCS      416.2
C-C   C=C[CH]C[N+](=O)[O-] + [CH2]CS     315.0
C-C   [CH2]C(C=C)C[N+](=O)[O-] + [CH2]S  352.3
C-S   [CH2]CC(C=C)C[N+](=O)[O-] + [SH]   314.4
C-C   C=C[CH]CCS + [CH2][N+](=O)[O-]     318.0
C-H   [CH]=CC(CCS)C[N+](=O)[O-] + [H]    467.9
C-H   C=[C]C(CCS)C[N+](=O)[O-] + [H]     453.4
C-H   C=C[C](CCS)C[N+](=O)[O-] + [H]     355.3
C-H   C=CC([CH]CS)C[N+](=O)[O-] + [H]    412.2
C-H   C=CC(C[CH]S)C[N+](=O)[O-] + [H]    392.8
S-H   C=CC(CC[S])C[N+](=O)[O-] + [H]     364.3
C-H   C=CC([CH][N+](=O)[O-])CCS + [H]    408.9
C-N   [CH2]C(C=C)CCS + O=[N+][O-]        260.5

C=CC(CC[N+](=O)[O-])CS(C)(=O)=O

bond  radicals formed                             enthalpy of homolysis (kJ/mol)
C-C   [CH]=C + CS(=O)(=O)C[CH]CC[N+](=O)[O-]      407.1
C-C   C=C[CH]CS(C)(=O)=O + [CH2]C[N+](=O)[O-]     314.1
C-C   [CH2]C(C=C)CS(C)(=O)=O + [CH2][N+](=O)[O-]  384.3
C-C   C=C[CH]CC[N+](=O)[O-] + [CH2]S(C)(=O)=O     328.5
C-S   [CH2]C(C=C)CC[N+](=O)[O-] + C[S](=O)=O      301.4
C-S   C=CC(CC[N+](=O)[O-])C[S](=O)=O + [CH3]      301.2
C-H   [CH]=CC(CC[N+](=O)[O-])CS(C)(=O)=O + [H]    465.6
C-H   C=[C]C(CC[N+](=O)[O-])CS(C)(=O)=O + [H]     457.6
C-H   C=C[C](CC[N+](=O)[O-])CS(C)(=O)=O + [H]     344.8
C-H   C=CC([CH]C[N+](=O)[O-])CS(C)(=O)=O + [H]    419.7
C-H   C=CC(C[CH][N+](=O)[O-])CS(C)(=O)=O + [H]    404.3
C-H   C=CC([CH]S(C)(=O)=O)CC[N+](=O)[O-] + [H]    419.1
C-H   [CH2]S(=O)(=O)CC(C=C)CC[N+](=O)[O-] + [H]   438.8

C=CCC(CCC(C)=O)C(C)C

bond  radicals formed                  enthalpy of homolysis (kJ/mol)
C-C   [CH]=C + [CH2]C(CCC(C)=O)C(C)C   413.6
C-C   [CH2]C=C + CC(=O)CC[CH]C(C)C     299.2
C-C   C=CC[CH]C(C)C + [CH2]CC(C)=O     359.8
C-C   [CH2]C(CC=C)C(C)C + [CH2]C(C)=O  344.7
C-C   [CH2]CC(CC=C)C(C)C + C[C]=O      345.3
C-C   C=CCC(CC[C]=O)C(C)C + [CH3]      352.5
C-C   C=CC[CH]CCC(C)=O + C[CH]C        352.0
C-C   C=CCC([CH]C)CCC(C)=O + [CH3]     357.3
C-H   [CH]=CCC(CCC(C)=O)C(C)C + [H]    463.3
C-H   C=[C]CC(CCC(C)=O)C(C)C + [H]     447.4
C-H   C=C[CH]C(CCC(C)=O)C(C)C + [H]    353.7
C-H   C=CC[C](CCC(C)=O)C(C)C + [H]     404.4
C-H   C=CCC([CH]CC(C)=O)C(C)C + [H]    407.8
C-H   C=CCC(C[CH]C(C)=O)C(C)C + [H]    379.9
C-H   [CH2]C(=O)CCC(CC=C)C(C)C + [H]   399.8
C-H   C=CCC(CCC(C)=O)[C](C)C + [H]     400.2
C-H   [CH2]C(C)C(CC=C)CCC(C)=O + [H]   423.9

C=CCC(CCC(F)(F)F)C1CC1

bond  radicals formed                    enthalpy of homolysis (kJ/mol)
C-C   [CH]=C + [CH2]C(CCC(F)(F)F)C1CC1   419.7
C-C   [CH2]C=C + FC(F)(F)CC[CH]C1CC1     300.7
C-C   C=CC[CH]C1CC1 + [CH2]CC(F)(F)F     365.4
C-C   [CH2]C(CC=C)C1CC1 + [CH2]C(F)(F)F  390.3
C-C   [CH2]CC(CC=C)C1CC1 + F[C](F)F      426.3
C-F   C=CCC(CC[C](F)F)C1CC1 + [F]        533.7
C-C   C=CC[CH]CCC(F)(F)F + [CH]1CC1      409.5
C-H   [CH]=CCC(CCC(F)(F)F)C1CC1 + [H]    464.2
C-H   C=[C]CC(CCC(F)(F)F)C1CC1 + [H]     448.5
C-H   C=C[CH]C(CCC(F)(F)F)C1CC1 + [H]    363.9
C-H   C=CC[C](CCC(F)(F)F)C1CC1 + [H]     402.9
C-H   C=CCC([CH]CC(F)(F)F)C1CC1 + [H]    418.0
C-H   C=CCC(C[CH]C(F)(F)F)C1CC1 + [H]    426.7
C-H   C=CCC(CCC(F)(F)F)[C]1CC1 + [H]     443.6
C-H   C=CCC(CCC(F)(F)F)C1[CH]C1 + [H]    455.6